# Conformers (computed, isolated molecules, atoms numbered as in the SMILES, hydrogens last, ±0.4 kJ/mol)

## ON[C@@]1(OC[C@H]2CC[C@@H]3CCCC[C@H]3C2)CCCN1

conformer: shape | energy above the lowest (kJ/mol)
- 1: H20-O1-N2-C3 -42°; O1-N2-C3-O4 165°; N2-C3-O4-C5 62°; C3-O4-C5-C6 -174°; O4-C5-C6-C7 63°; C5 on C6 equatorial; C10 on C9 equatorial; C13 on C14 equatorial; C8 on C9 equatorial; C15 on C14 equatorial; hydrogen bond O1-H···N19 2.09 Å | 0.0
- 2: H20-O1-N2-C3 117°; O1-N2-C3-O4 76°; N2-C3-O4-C5 -70°; C3-O4-C5-C6 -168°; O4-C5-C6-C7 63°; C5 on C6 equatorial; C10 on C9 equatorial; C13 on C14 equatorial; C8 on C9 equatorial; C15 on C14 equatorial | 7.4
- 3: H20-O1-N2-C3 128°; O1-N2-C3-O4 173°; N2-C3-O4-C5 53°; C3-O4-C5-C6 153°; O4-C5-C6-C7 174°; C5 on C6 equatorial; C10 on C9 equatorial; C13 on C14 equatorial; C8 on C9 equatorial; C15 on C14 equatorial | 10.9
- 4: H20-O1-N2-C3 -124°; O1-N2-C3-O4 -50°; N2-C3-O4-C5 -38°; C3-O4-C5-C6 -77°; O4-C5-C6-C7 179°; C5 on C6 equatorial; C10 on C9 equatorial; C13 on C14 equatorial; C8 on C9 equatorial; C15 on C14 equatorial | 11.0
- 5: H20-O1-N2-C3 127°; O1-N2-C3-O4 172°; N2-C3-O4-C5 63°; C3-O4-C5-C6 167°; O4-C5-C6-C7 60°; C5 on C6 equatorial; C10 on C9 equatorial; C13 on C14 equatorial; C8 on C9 equatorial; C15 on C14 equatorial; hydrogen bond N19-H···O1 2.24 Å | 12.7

## ON[C@@H]1CC[C@@H](F)CN1

- 1: H10-O1-N2-C3 123°; O1-N2-C3-C4 178°; N2 on C3 equatorial; F7 on C6 equatorial | 0.0
- 2: H10-O1-N2-C3 -59°; O1-N2-C3-C4 -170°; N2 on C3 axial; F7 on C6 axial; hydrogen bond O1-H···N9 2.25 Å | 8.7
- 3: H10-O1-N2-C3 126°; O1-N2-C3-C4 -70°; N2 on C3 equatorial; F7 on C6 equatorial | 9.3
- 4: H10-O1-N2-C3 123°; O1-N2-C3-C4 173°; N2 on C3 axial; F7 on C6 axial | 10.2
- 5: H10-O1-N2-C3 125°; O1-N2-C3-C4 -73°; N2 on C3 axial; F7 on C6 axial | 14.0